# Heart of single atoms of H and Li, H10Li10, calculated

Start (Å):
H (-0.01, 1.57, -0.03); Li (0.76, 3.10, 0.03); H (2.18, 4.06, 0.01); Li (3.79, 3.84, 0.02); H (4.99, 2.79, 0.01); Li (5.48, 1.25, -0.08); H (4.89, -0.35, 0.02); Li (3.83, -1.56, -0.01); H (2.62, -2.74, -0.11); Li (1.39, -3.69, 0.06); H (0.36, -5.05, 0.09); Li (-1.51, -3.86, 0.06); H (-2.61, -2.72, 0.02); Li (-3.94, -1.55, -0.02); H (-4.89, -0.31, -0.03); Li (-5.52, 1.21, -0.08); H (-4.98, 2.83, -0.06); Li (-3.70, 3.86, 0.01); H (-2.21, 3.96, -0.05); Li (-0.67, 3.13, -0.06)

Relaxed: H10Li10
Energy released: 3.9 eV, ±2%

Heated to 2200 K, 1.5 ps at each temperature: H8Li9, HLi and H